# Calculated proton affinities (isolated molecules, 298.15 K, from a machine-learned potential, ±0.5 kcal/mol)

## COCNS(=O)(=O)CC(F)(F)F

ion formed: atom; proton affinity (kcal/mol)
C[OH+]CNS(=O)(=O)CC(F)(F)F: O; 193.8

## C#CCC=COP(=O)(O)O

C#CCC=COP(O)(O)=[OH+]: O; 208.7
C#CCC=COP(=O)(O)[OH2+]: O; 181.3
C#CCC=C[OH+]P(=O)(O)O: O; 175.9

## CC(=O)c1nnsn1

CC(=O)c1nsn[nH+]1: N; 198.8
CC(=[OH+])c1nnsn1: O; 192.3
CC(=O)c1nns[nH+]1: N; 187.6
CC(=O)c1n[nH+]sn1: N; 185.5

## CN(CO)[N+](=O)[O-]

C[NH+](CO)[N+](=O)[O-]: N; 190.2

## Nc1ccc(C(NCl)C(=O)O)cc1

Nc1ccc(C([NH2+]Cl)C(=O)O)cc1: N; 213.3
[NH3+]c1ccc(C(NCl)C(=O)O)cc1: N; 208.5
Nc1ccc(C(NCl)C(O)=[OH+])cc1: O; 203.6
Nc1ccc(C(NCl)C(=O)[OH2+])cc1: O; 184.5

## CS(=O)(=O)N1CCN(C=O)CC1

CS(=O)(=O)N1CCN(C=[OH+])CC1: O; 211.5
CS(=O)(=[OH+])N1CCN(C=O)CC1: O; 192.1

## CC(=O)OCN=CCC1CC1

CC(=O)OC[NH+]=CCC1CC1: N; 228.3
CC(=O)[OH+]CN=CCC1CC1: O; 186.2

## C#CCNC

C#CC[NH2+]C: N; 219.3

## C=CC(OC(=O)CBr)c1ccc(Cl)cc1

C=CC(OC(=[OH+])CBr)c1ccc(Cl)cc1: O; 200.3